Relaxed molecules: calculated positions (Å); atoms in the order of the SMILES, hydrogens last

O=[N+]([O-])c1ccc(C/C(CO)=N\O)cc1

atom	x (Å)	y (Å)	z (Å)
O1	-4.266	-2.035	-1.389
N2	-3.768	-1.920	-0.280
O3	-4.348	-2.150	0.771
C4	-2.371	-1.475	-0.202
C5	-1.787	-1.314	1.045
C6	-0.470	-0.887	1.110
C7	0.255	-0.632	-0.057
C8	1.679	-0.138	0.030
C9	1.703	1.327	0.372
C10	1.482	2.322	-0.729
O11	2.456	2.192	-1.755
N12	1.886	1.822	1.536
O13	2.050	0.827	2.514
C14	-0.362	-0.806	-1.295
C15	-1.683	-1.228	-1.379
H16	-2.362	-1.519	1.934
H17	0.007	-0.744	2.069
H18	2.170	-0.262	-0.933
H19	2.229	-0.697	0.782
H20	1.462	3.327	-0.307
H21	0.522	2.127	-1.208
H22	3.295	2.494	-1.404
H23	2.201	1.348	3.306
H24	0.194	-0.611	-2.202
H25	-2.177	-1.369	-2.327

Angles: O1–N2–O3 125°, O1–N2–C4 118°, O3–N2–C4 118°, N2–C4–C5 119°, N2–C4–C15 119°, C5–C4–C15 122°, C4–C5–C6 119°, C5–C6–C7 121°, C6–C7–C8 120°, C6–C7–C14 119°, C8–C7–C14 121°, C7–C8–C9 110°, C8–C9–C10 118°, C8–C9–N12 126°, C10–C9–N12 116°, C9–C10–O11 112°, C9–N12–O13 112°, C7–C14–C15 121°, C4–C15–C14 118°

C9=N12 E: C10 and O13 on opposite sides

FC(F)c1cc(OC(F)(F)F)no1

atom	x (Å)	y (Å)	z (Å)
F1	2.657	0.599	2.264
C2	1.308	0.621	2.341
F3	0.909	1.911	2.292
C4	0.716	-0.105	1.180
C5	0.061	0.318	0.076
C6	-0.212	-0.910	-0.584
O7	-0.843	-1.153	-1.763
C8	-1.461	-0.112	-2.374
F9	-2.370	0.459	-1.589
F10	-2.053	-0.585	-3.445
F11	-0.600	0.834	-2.739
N12	0.232	-1.955	0.057
O13	0.831	-1.439	1.196
H14	1.013	0.192	3.297
H15	-0.185	1.323	-0.209

Angles: F1–C2–F3 108°, F1–C2–C4 110°, F3–C2–C4 109°, C2–C4–C5 133°, C2–C4–O13 116°, C5–C4–O13 111°, C4–C5–C6 102°, C5–C6–O7 130°, C5–C6–N12 114°, O7–C6–N12 116°, C6–O7–C8 118°, O7–C8–F9 112°, O7–C8–F10 107°, O7–C8–F11 112°, F9–C8–F10 109°, F9–C8–F11 107°, F10–C8–F11 109°, C6–N12–O13 105°, C4–O13–N12 109°

CO/C(C)=N\CC(F)(F)F

atom	x (Å)	y (Å)	z (Å)
C1	-1.577	0.559	2.014
O2	-0.501	0.120	1.194
C3	-0.570	0.308	-0.151
C4	-1.774	0.977	-0.732
N5	0.376	-0.083	-0.895
C6	1.493	-0.722	-0.238
C7	2.517	-1.120	-1.269
F8	2.027	-1.979	-2.165
F9	2.997	-0.070	-1.939
F10	3.558	-1.721	-0.671
H11	-1.294	0.302	3.029
H12	-1.717	1.636	1.943
H13	-2.504	0.049	1.760
H14	-2.681	0.416	-0.512
H15	-1.637	1.033	-1.805
H16	-1.898	1.983	-0.332
H17	1.197	-1.626	0.295
H18	1.988	-0.062	0.477

Angles: C1–O2–C3 119°, O2–C3–C4 119°, O2–C3–N5 120°, C4–C3–N5 121°, C3–N5–C6 117°, N5–C6–C7 109°, C6–C7–F8 112°, C6–C7–F9 112°, C6–C7–F10 110°, F8–C7–F9 108°, F8–C7–F10 107°, F9–C7–F10 107°

C3=N5 Z: O2 and C6 on the same side

O=CCOC(=O)OCC(F)F

atom	x (Å)	y (Å)	z (Å)
O1	1.249	-1.073	2.621
C2	1.419	-2.029	1.913
C3	1.561	-1.947	0.412
O4	1.502	-0.613	-0.054
C5	0.278	-0.086	-0.013
O6	-0.735	-0.675	0.256
O7	0.373	1.198	-0.354
C8	-0.859	1.914	-0.300
C9	-1.710	1.635	-1.514
F10	-1.063	2.034	-2.635
F11	-2.840	2.379	-1.404
H12	1.488	-3.052	2.321
H13	2.539	-2.328	0.124
H14	0.789	-2.564	-0.050
H15	-0.590	2.966	-0.296
H16	-1.415	1.654	0.598
H17	-1.987	0.589	-1.629

Angles: O1–C2–C3 124°, C2–C3–O4 112°, C3–O4–C5 114°, O4–C5–O6 126°, O4–C5–O7 108°, O6–C5–O7 126°, C5–O7–C8 114°, O7–C8–C9 111°, C8–C9–F10 110°, C8–C9–F11 108°, F10–C9–F11 108°

NCC[C@H](N)Br

atom	x (Å)	y (Å)	z (Å)
N1	0.961	-0.644	1.683
C2	0.515	-1.310	0.458
C3	-0.598	-0.516	-0.209
C4	-0.309	0.954	-0.397
N5	-1.362	1.623	-1.039
Br6	1.462	1.143	-1.409
H7	1.651	0.061	1.455
H8	1.424	-1.305	2.291
H9	1.324	-1.474	-0.255
H10	0.112	-2.286	0.729
H11	-0.841	-0.960	-1.177
H12	-1.493	-0.557	0.416
H13	-0.060	1.443	0.538
H14	-1.194	2.611	-1.149
H15	-1.590	1.217	-1.936

Angles: N1–C2–C3 111°, C2–C3–C4 115°, C3–C4–N5 112°, C3–C4–Br6 108°, N5–C4–Br6 112°

C4 [C@H]: H13, N5, Br6 anticlockwise seen from C3

C=CCSC(=O)CCCO

atom	x (Å)	y (Å)	z (Å)
C1	-0.400	4.407	0.033
C2	-0.536	3.085	0.115
C3	0.150	2.253	1.146
S4	1.344	1.093	0.425
C5	0.229	-0.161	-0.128
O6	-0.969	-0.094	0.040
C7	0.921	-1.286	-0.869
C8	0.030	-2.499	-1.092
C9	-0.093	-3.382	0.140
O10	-0.446	-2.663	1.308
H11	-0.915	4.979	-0.726
H12	0.227	4.951	0.727
H13	-1.167	2.550	-0.584
H14	-0.560	1.650	1.711
H15	0.725	2.871	1.833
H16	1.242	-0.863	-1.824
H17	1.830	-1.552	-0.325
H18	0.436	-3.103	-1.904
H19	-0.959	-2.161	-1.407
H20	0.869	-3.845	0.361
H21	-0.811	-4.183	-0.057
H22	-1.149	-2.049	1.077

Angles: C1–C2–C3 123°, C2–C3–S4 113°, C3–S4–C5 99°, S4–C5–O6 123°, S4–C5–C7 113°, O6–C5–C7 124°, C5–C7–C8 113°, C7–C8–C9 113°, C8–C9–O10 113°

CC(C)/C(O)=C\C(=O)CC=O

atom	x (Å)	y (Å)	z (Å)
C1	1.384	1.861	-1.961
C2	1.114	0.845	-0.855
C3	2.195	0.902	0.228
C4	-0.225	1.060	-0.218
O5	-0.531	2.369	-0.100
C6	-1.073	0.105	0.229
C7	-0.819	-1.330	0.192
O8	0.250	-1.852	-0.087
C9	-1.983	-2.222	0.604
C10	-1.696	-2.790	1.974
O11	-2.455	-2.702	2.906
H12	1.458	2.870	-1.562
H13	2.326	1.616	-2.449
H14	0.597	1.852	-2.715
H15	1.110	-0.160	-1.267
H16	2.189	1.872	0.725
H17	3.175	0.755	-0.223
H18	2.038	0.122	0.971
H19	-1.368	2.459	0.365
H20	-2.021	0.418	0.653
H21	-2.006	-3.053	-0.103
H22	-2.941	-1.711	0.620
H23	-0.718	-3.290	2.072

Angles: C1–C2–C3 111°, C1–C2–C4 112°, C3–C2–C4 109°, C2–C4–O5 112°, C2–C4–C6 127°, O5–C4–C6 121°, C4–C6–C7 125°, C6–C7–O8 125°, C6–C7–C9 116°, O8–C7–C9 119°, C7–C9–C10 109°, C9–C10–O11 124°

C4=C6 E: O5 and C7 on opposite sides

N=C(CC1CCC1)C1CCC1

atom	x (Å)	y (Å)	z (Å)
N1	0.197	-1.626	-1.925
C2	0.040	-0.612	-1.168
C3	1.254	0.060	-0.585
C4	1.240	0.081	0.933
C5	1.312	-1.261	1.697
C6	2.202	-0.557	2.745
C7	2.520	0.515	1.680
C8	-1.287	-0.019	-0.793
C9	-2.553	-0.334	-1.617
C10	-3.001	1.126	-1.384
C11	-1.531	1.486	-1.080
H12	-0.711	-1.968	-2.243
H13	2.136	-0.471	-0.945
H14	1.303	1.088	-0.957
H15	0.396	0.668	1.302
H16	1.878	-1.994	1.122
H17	0.380	-1.715	2.029
H18	1.604	-0.142	3.554
H19	3.032	-1.118	3.168
H20	2.601	1.553	1.999
H21	3.408	0.246	1.106
H22	-1.477	-0.214	0.266
H23	-2.300	-0.499	-2.666
H24	-3.205	-1.134	-1.273
H25	-3.617	1.209	-0.491
H26	-3.491	1.643	-2.206
H27	-1.325	2.200	-0.287
H28	-1.006	1.790	-1.986

Angles: N1–C2–C3 119°, N1–C2–C8 125°, C3–C2–C8 116°, C2–C3–C4 113°, C3–C4–C5 119°, C3–C4–C7 119°, C5–C4–C7 88°, C4–C5–C6 88°, C5–C6–C7 88°, C4–C7–C6 88°, C2–C8–C9 121°, C2–C8–C11 118°, C9–C8–C11 88°, C8–C9–C10 88°, C9–C10–C11 89°, C8–C11–C10 88°